# Proton affinities, computed (gas phase, 298.15 K, ±0.02 eV)

## CCC(=O)OCSC

ion formed,atom,proton affinity (eV)
CCC(=[OH+])OCSC,O,8.740
CCC(=O)OC[SH+]C,S,8.625
CCC(=O)[OH+]CSC,O,7.955

## CCC(=O)OC[N+](=O)[O-]

ion formed,atom,proton affinity (eV)
CCC(=[OH+])OC[N+](=O)[O-],O,8.034

## CCCC(=O)OCC(C)C

ion formed,atom,proton affinity (eV)
CCCC(=[OH+])OCC(C)C,O,8.804
CCCC(=O)[OH+]CC(C)C,O,8.064

## CCCC(=O)OCC(F)(F)F

ion formed,atom,proton affinity (eV)
CCCC(=[OH+])OCC(F)(F)F,O,8.287

## CCCC(=O)OCC(N)=O

ion formed,atom,proton affinity (eV)
CCCC(=O)OCC(N)=[OH+],O,9.216

## CCCC(=O)OCCO

ion formed,atom,proton affinity (eV)
CCCC(=[OH+])OCCO,O,9.067
CCCC(=O)[OH+]CCO,O,8.101

## CCCC(=O)OCCc1ccccc1

ion formed,atom,proton affinity (eV)
CCCC(=[OH+])OCCc1ccccc1,O,8.990
CCCC(=O)[OH+]CCc1ccccc1,O,8.206

## CCCC(=O)OCCl

ion formed,atom,proton affinity (eV)
CCCC(=[OH+])OCCl,O,8.361